Enthalpies of isomers (calculated, gas phase, 298.15 K, from a machine-learned potential, ±0.9 kJ/mol)

**C12H12N2**

{"isomer": "N#Cc1ccc(/C=N/CC2CC2)cc1", "delta_h_relative_to_the_lowest_isomer_listed_kj_per_mol": 0}
{"isomer": "N#Cc1ccc(/C=N\\CC2CC2)cc1", "delta_h_relative_to_the_lowest_isomer_listed_kj_per_mol": 27}

**C8H16O2**

{"isomer": "CO[C@H]1CC[C@@H](O)[C@@H](C)C1", "delta_h_relative_to_the_lowest_isomer_listed_kj_per_mol": 2}
{"isomer": "CO[C@H]1CC[C@@H](O)[C@H](C)C1", "delta_h_relative_to_the_lowest_isomer_listed_kj_per_mol": 0}
{"isomer": "CO[C@H]1CC[C@H](O)[C@H](C)C1", "delta_h_relative_to_the_lowest_isomer_listed_kj_per_mol": 0}
{"isomer": "CO[C@H]1CC[C@H](O)[C@@H](C)C1", "delta_h_relative_to_the_lowest_isomer_listed_kj_per_mol": 0}